Conformers of NS(=O)(=O)[C@H]1CC[C@@H](CO)C[C@@H]1C(F)F, computed (isolated molecules, atoms numbered as in the SMILES, hydrogens last, ±0.1 kcal/mol)

| conformer | shape | relative energy (kcal/mol) |
| --- | --- | --- |
| 1 | H16-N1-S2-O3 10°; N1-S2-C5-C6 170°; C7-C8-C9-O10 -175°; C8-C9-O10-H26 -177°; C11-C12-C13-F14 179°; S2 on C5 axial; C9 on C8 equatorial; C13 on C12 axial | 0.00 |
| 2 | H16-N1-S2-O3 10°; N1-S2-C5-C6 171°; C7-C8-C9-O10 -179°; C8-C9-O10-H26 69°; C11-C12-C13-F14 177°; S2 on C5 axial; C9 on C8 equatorial; C13 on C12 axial | 0.38 |
| 3 | H16-N1-S2-O3 -9°; N1-S2-C5-C6 64°; C7-C8-C9-O10 -62°; C8-C9-O10-H26 74°; C11-C12-C13-F14 177°; S2 on C5 axial; C9 on C8 equatorial; C13 on C12 axial | 0.50 |
| 4 | H16-N1-S2-O3 -128°; N1-S2-C5-C6 60°; C7-C8-C9-O10 -176°; C8-C9-O10-H26 -177°; C11-C12-C13-F14 54°; S2 on C5 axial; C9 on C8 equatorial; C13 on C12 axial | 1.02 |
| 5 | H16-N1-S2-O3 -136°; N1-S2-C5-C6 -69°; C7-C8-C9-O10 62°; C8-C9-O10-H26 -179°; C11-C12-C13-F14 -67°; S2 on C5 axial; C9 on C8 equatorial; C13 on C12 axial | 2.00 |